Calculated conformers of N#C[C@@H]1CC[C@@H](S(N)(=O)=O)N1 (gas phase, atoms numbered as in the SMILES, hydrogens last, ±0.1 kcal/mol)

conformer: shape | relative energy (kcal/mol)
1: C5-C6-S7-N8 173°; C6-S7-N8-H18 -126° | 0.00
2: C5-C6-S7-N8 173°; C6-S7-N8-H18 107° | 0.16
3: C5-C6-S7-N8 -73°; C6-S7-N8-H18 120° | 0.26